Relaxed molecules: computed positions (Å); atoms in the order of the SMILES, hydrogens last

atom x y z
F1 -1.071 -0.544 -3.653
C2 -1.056 0.348 -2.582
C3 -1.663 -0.301 -1.388
C4 -1.092 -0.435 -0.186
C5 0.260 0.007 0.244
C6 1.134 -1.003 1.032
C7 1.623 0.167 1.912
C8 0.368 0.950 1.471
H9 -1.637 1.218 -2.892
H10 -0.025 0.649 -2.420
H11 -2.664 -0.685 -1.536
H12 -1.675 -0.920 0.591
H13 0.838 0.420 -0.582
H14 1.868 -1.578 0.472
H15 0.504 -1.686 1.602
H16 2.529 0.615 1.508
H17 1.761 -0.018 2.974
H18 0.459 2.017 1.279
H19 -0.464 0.779 2.154

SMILES: FC/C=C\C1CCC1


atom x y z
N1 0.411 -3.126 -0.804
C2 -0.655 -2.743 0.122
C3 -1.205 -1.370 -0.226
C4 -0.167 -0.264 -0.102
C5 -0.764 1.113 -0.362
C6 0.250 2.232 -0.313
O7 0.743 2.251 1.044
N8 1.719 3.226 1.265
O9 2.134 3.228 2.389
O10 2.023 3.932 0.334
H11 1.251 -2.595 -0.617
H12 0.656 -4.098 -0.674
H13 -1.451 -3.482 0.031
H14 -0.334 -2.742 1.171
H15 -1.594 -1.395 -1.246
H16 -2.045 -1.150 0.439
H17 0.643 -0.436 -0.816
H18 0.275 -0.286 0.897
H19 -1.218 1.137 -1.355
H20 -1.561 1.319 0.356
H21 -0.192 3.198 -0.543
H22 1.084 2.052 -0.990

SMILES: NCCCCCO[N+](=O)[O-]